Calculated electron affinities of radicals (isolated molecules, 298.15 K, from a machine-learned potential, ±0.5 kcal/mol)

| radical | anion | electron affinity (kcal/mol) |
| --- | --- | --- |
| O=CC[CH]C(=O)[SiH3] | O=CC[CH-]C(=O)[SiH3] | 60.6 |
| COC1CCC([NH])CC1 | COC1CCC([NH-])CC1 | 21.5 |
| C=CS(=O)(=O)[CH]CSC | C=CS(=O)(=O)[CH-]CSC | 54.4 |
| CCOC(=O)[C](O)C#N | CCOC(=O)[C-](O)C#N | 54.4 |
| CCOC(=O)C([O])C#N | CCOC(=O)C([O-])C#N | 75.0 |
| [C]#CO | [C-]#CO | 59.4 |
| C#C[O] | C#C[O-] | 53.7 |
| [O]CC=CC(=O)[SiH3] | O=C([SiH3])C=CC[O-] | 59.8 |